**Computed electron affinities of radicals (gas phase, 298.15 K, ±0.02 eV)**

radical	anion	electron affinity (eV)
CC(C)(C)c1ccc(C[NH])s1	CC(C)(C)c1ccc(C[NH-])s1	1.135
[CH2]C(=O)NCC(C)CCC	[CH2-]C(=O)NCC(C)CCC	1.615
C=CC[CH]C(=O)OC(C=C)c1ccco1	C=CC[CH-]C(=O)OC(C=C)c1ccco1	1.918
[CH2]C(=O)NCNC(=O)CCl	[CH2-]C(=O)NCNC(=O)CCl	2.003
CC(=O)NCNC(=O)[CH]Cl	CC(=O)NCNC(=O)[CH-]Cl	2.101
N#C[CH]c1cccc(-c2cccs2)c1	N#C[CH-]c1cccc(-c2cccs2)c1	2.133
[CH2]C(=O)c1ccc(C(=O)OC)nn1	[CH2-]C(=O)c1ccc(C(=O)OC)nn1	2.447
CN(Cc1ccc(C#N)cc1)C(=O)C[CH]C(=O)O	CN(Cc1ccc(C#N)cc1)C(=O)C[CH-]C(=O)O	2.506
O=C(O)c1ccc([S])[nH]1	O=C(O)c1ccc([S-])[nH]1	2.557
CCCC(C)C[N]C(C)=O	CCCC(C)C[N-]C(C)=O	2.686
CN(Cc1ccc(C#N)cc1)C(=O)[CH]CC(=O)O	CN(Cc1ccc(C#N)cc1)C(=O)[CH-]CC(=O)O	2.817
CC(=O)[N]CNC(=O)CCl	CC(=O)[N-]CNC(=O)CCl	3.280
CC(=O)NC[N]C(=O)CCl	CC(=O)NC[N-]C(=O)CCl	3.522
CN(Cc1ccc(C#N)cc1)C(=O)CCC([O])=O	CN(Cc1ccc(C#N)cc1)C(=O)CCC(=O)[O-]	3.824
[O]C(=O)c1ccc(S)[nH]1	O=C([O-])c1ccc(S)[nH]1	3.881